Enthalpies of homolysis of CC(O)CCl (computed, isolated molecules, 298.15 K, ±0.4 kcal/mol)

bond	radicals formed	enthalpy of homolysis (kcal/mol)
C-Cl	[CH2]C(C)O + [Cl]	86.7
C-C	[CH3] + O[CH]CCl	86.7
C-C	C[CH]O + [CH2]Cl	86.8
C-H	C[C](O)CCl + [H]	93.3
C-O	C[CH]CCl + [OH]	95.4
C-H	CC(O)[CH]Cl + [H]	99.4
C-H	[CH2]C(O)CCl + [H]	102.8
O-H	CC([O])CCl + [H]	108.0